**Calculated geometry (gas phase, Å, at the energy minimum)**

C=C[C@@H](COC)C[C@@H](Cl)C=C, C9H15ClO:

26
C=C[C@@H](COC)C[C@@H](Cl)C=C C9H15ClO
C 2.5624 -1.1894 -0.5376
C 1.7130 -0.2856 -0.0504
C 0.4051 -0.6269 0.6004
C 0.3202 -0.0359 1.9985
O 0.3432 1.3726 1.9113
C 0.3016 1.9668 3.1871
C -0.7770 -0.1477 -0.2459
C -0.8657 -0.8036 -1.6126
Cl -1.1407 -2.5830 -1.4118
C -1.9720 -0.2496 -2.4425
C -1.7735 0.3252 -3.6264
H 3.4925 -0.8945 -1.0020
H 2.3451 -2.2486 -0.4837
H 1.9472 0.7711 -0.1217
H 0.3400 -1.7123 0.7080
H 1.1635 -0.3876 2.6051
H -0.6079 -0.3620 2.4865
H 1.1830 1.6969 3.7767
H 0.2798 3.0433 3.0461
H -0.5934 1.6575 3.7357
H -1.7115 -0.3247 0.2930
H -0.6927 0.9298 -0.4025
H 0.0828 -0.7244 -2.1393
H -2.9683 -0.3202 -2.0216
H -0.7835 0.3897 -4.0584
H -2.5931 0.7431 -4.1918

Rotational constants (GHz): 1.252, 0.492, 0.441

C=C[C@@H](COC)C[C@H](Cl)C=C, C9H15ClO:

26
C=C[C@@H](COC)C[C@H](Cl)C=C C9H15ClO
C -0.7408 -3.2053 1.4683
C -0.2676 -1.9650 1.3598
C -0.6622 -1.0058 0.2760
C -1.2348 0.2743 0.8670
O -0.1962 0.9958 1.4960
C -0.6816 2.1606 2.1213
C 0.5449 -0.7290 -0.6265
C 0.3434 0.3501 -1.6758
Cl -1.0589 -0.0783 -2.7391
C 1.5467 0.5280 -2.5362
C 2.2228 1.6720 -2.6142
H -0.4227 -3.8621 2.2648
H -1.4587 -3.5953 0.7582
H 0.4531 -1.5962 2.0818
H -1.4529 -1.4617 -0.3236
H -1.6957 0.8864 0.0817
H -2.0156 0.0266 1.5954
H 0.1668 2.6658 2.5734
H -1.4118 1.9148 2.8981
H -1.1560 2.8298 1.3964
H 0.8367 -1.6580 -1.1196
H 1.3857 -0.4061 -0.0090
H 0.0744 1.2953 -1.2105
H 1.8678 -0.3451 -3.0923
H 1.9040 2.5492 -2.0667
H 3.1094 1.7592 -3.2246

Rotational constants (GHz): 1.013, 0.601, 0.487

Clc1ccc([C@@H]2CC[C@@H](c3ccco3)C2)cc1, C15H15ClO:

32
Clc1ccc([C@@H]2CC[C@@H](c3ccco3)C2)cc1 C15H15ClO
Cl -3.9978 -1.3510 4.6835
C -2.8864 -0.9379 3.4199
C -3.3190 -0.1510 2.3595
C -2.4220 0.1795 1.3533
C -1.0970 -0.2630 1.3861
C -0.1336 0.0889 0.2857
C 0.0262 1.6097 0.0203
C 0.0295 1.7815 -1.5128
C 0.2620 0.3761 -2.0771
C 1.7099 0.0247 -2.0905
C 2.8499 0.6966 -1.7844
C 3.9335 -0.2196 -1.9914
C 3.3680 -1.3770 -2.4052
O 2.0142 -1.2511 -2.4699
C -0.5148 -0.4959 -1.0833
C -0.6957 -1.0519 2.4616
C -1.5793 -1.3940 3.4811
H -4.3416 0.1951 2.3293
H -2.7637 0.7954 0.5308
H 0.8433 -0.3160 0.5562
H -0.7867 2.1730 0.4758
H 0.9518 1.9708 0.4661
H -0.9464 2.1290 -1.8522
H 0.7663 2.5035 -1.8602
H -0.1337 0.2716 -3.0893
H 2.9166 1.7175 -1.4525
H 4.9837 -0.0373 -1.8511
H 3.7645 -2.3353 -2.6841
H -0.2835 -1.5564 -1.1663
H -1.5851 -0.3669 -1.2597
H 0.3262 -1.4052 2.5075
H -1.2592 -2.0034 4.3132

Rotational constants (GHz): 1.258, 0.166, 0.157